# Enthalpies of homolysis of C=CCCCCC (computed, gas phase, 298.15 K, machine-learned potential, ±0.4 kcal/mol)

| bond | radicals formed | enthalpy of homolysis (kcal/mol) |
| --- | --- | --- |
| C-H | [CH]=CCCCCC + hydrogen atom, [H] | 111.1 |
| C-H | C=[C]CCCCC + hydrogen atom, [H] | 107.6 |
| C-H | [CH2]CCCCC=C + hydrogen atom, [H] | 101.4 |
| C-C | vinyl radical, [CH]=C + [CH2]CCCC | 100.2 |
| C-H | C=CC[CH]CCC + hydrogen atom, [H] | 99.2 |
| C-H | C=CCC[CH]CC + hydrogen atom, [H] | 98.9 |
| C-H | C=CCCC[CH]C + hydrogen atom, [H] | 98.7 |
| C-C | [CH2]CCCC=C + methyl radical, [CH3] | 89.4 |
| C-C | [CH2]CC=C + [CH2]CC | 89.1 |
| C-C | [CH2]CCC=C + ethyl radical, [CH2]C | 88.5 |
| C-H | C=C[CH]CCCC + hydrogen atom, [H] | 85.5 |
| C-C | allyl radical, [CH2]C=C + [CH2]CCC | 74.4 |